# Enthalpies of isomers, computed (isolated molecules, 298.15 K)

## C6H10FNO (±0.8 kJ/mol)

isomer	enthalpy above the lowest of these (kJ/mol)
O/N=C/C1(F)CCCC1	0.0
O/N=C\C1(F)CCCC1	1.1

## C9H15N (±0.8 kJ/mol)

isomer	enthalpy above the lowest of these (kJ/mol)
C#C[C@H]1CCCC[C@H]1CN	0.0
C#C[C@H]1CCCC[C@@H]1CN	1.1

## C4H9NO2S2 (±0.8 kJ/mol)

isomer	enthalpy above the lowest of these (kJ/mol)
C[S@](=O)CC(=N)[S@](C)=O	0.0
C[S@@](=O)C(=N)C[S@](C)=O	1.6

## C15H21NO2 (±1.2 kJ/mol)

isomer	enthalpy above the lowest of these (kJ/mol)
C=C[C@H](OC/C=C/c1ccc(OC)cc1)N(C)C	0.0
C=C[C@H](OC/C=C\c1ccc(OC)cc1)N(C)C	9.7

## C12H20N4O (±1.1 kJ/mol)

isomer	enthalpy above the lowest of these (kJ/mol)
C1C[C@H]2CCC[C@@H](OCCc3nnn[nH]3)[C@H]2C1	0.0
C1C[C@H]2CCC[C@H](OCCc3nnn[nH]3)[C@@H]2C1	1.3
C1C[C@H]2CCC[C@@H](OCCc3nnn[nH]3)[C@@H]2C1	1.8
C1C[C@H]2CCC[C@H](OCCc3nnn[nH]3)[C@H]2C1	1.8

## C13H14O3 (±3 kJ/mol)

isomer	enthalpy above the lowest of these (kJ/mol)
CC(=O)/C=C/C(=O)OCc1ccc(C)cc1	0.0
C=C(C)COC(=O)/C=C/Oc1ccccc1	88.1
COc1ccc(/C=C/[C@H](C=O)C(C)=O)cc1	100.6
O=C(/C=C/[C@H]1CO1)OCCc1ccccc1	123.6

## C7H11F3N4O2 (±3 kJ/mol)

isomer	enthalpy above the lowest of these (kJ/mol)
C[C@H](O)OCN(C)c1ncn(C(F)(F)F)n1	0.0
CNCOc1nnc(CCO)n1C(F)(F)F	49.0

## C13H22NOPSi (±1.1 kJ/mol)

isomer	enthalpy above the lowest of these (kJ/mol)
Cc1cc([Si](C)(C)CP(C)C)ccc1/C=N/O	0.0
Cc1cc([Si](C)(C)CP(C)C)ccc1/C=N\O	10.5